**Interaction energies of [Br-] and CC#N, Br···C (computed, isolated molecules, molecules kept rigid in the shapes that they have in contact, zero with the same shapes far apart, ±0.1 kcal/mol)**

{"distance_angstrom": 2.99, "interaction_energy_kcal_per_mol": -10.3}
{"distance_angstrom": 3.19, "interaction_energy_kcal_per_mol": -12.4}
{"distance_angstrom": 3.39, "interaction_energy_kcal_per_mol": -12.9}
{"distance_angstrom": 3.59, "interaction_energy_kcal_per_mol": -12.6}
{"distance_angstrom": 3.79, "interaction_energy_kcal_per_mol": -11.9}
{"distance_angstrom": 4.09, "interaction_energy_kcal_per_mol": -10.7}
{"distance_angstrom": 4.39, "interaction_energy_kcal_per_mol": -9.5}
{"distance_angstrom": 4.89, "interaction_energy_kcal_per_mol": -7.8}
{"distance_angstrom": 5.39, "interaction_energy_kcal_per_mol": -6.4}
{"distance_angstrom": 6.39, "interaction_energy_kcal_per_mol": -4.5}
{"distance_angstrom": 7.39, "interaction_energy_kcal_per_mol": -3.4}
{"distance_angstrom": 9.39, "interaction_energy_kcal_per_mol": -2.2}